Conformers (computed, gas phase, atoms numbered as in the SMILES, hydrogens last, machine-learned potential, ±0.4 kJ/mol):

COc1cc(F)nc(C2CC2)c1

conformer	shape	energy above the lowest (kJ/mol)
1	C1-O2-C3-C4 0°; N7-C8-C9-C10 -35°	0.00
2	C1-O2-C3-C4 -179°; N7-C8-C9-C10 -35°	1.58
3	C1-O2-C3-C4 0°; N7-C8-C9-C10 145°	8.58

COc1cc(N)nc(C(N)=O)c1

conformer	shape	energy above the lowest (kJ/mol)
1	C1-O2-C3-C4 179°; C4-C5-N6-H17 28°; N7-C8-C9-N10 0°; C8-C9-N10-H19 -179°	0.00
2	C1-O2-C3-C4 -1°; C4-C5-N6-H17 -29°; N7-C8-C9-N10 1°; C8-C9-N10-H19 179°	2.95

COc1cc(N)nc(N(C)C)c1

conformer	shape	energy above the lowest (kJ/mol)
1	C1-O2-C3-C4 0°; C4-C5-N6-H17 -163°; N7-C8-N9-C10 20°	0.00
2	C1-O2-C3-C4 180°; C4-C5-N6-H17 28°; N7-C8-N9-C10 -17°	0.31

COc1cc(O)nc(OC)c1

conformer	shape	energy above the lowest (kJ/mol)
1	C1-O2-C3-C4 -180°; C4-C5-O6-H16 180°; N7-C8-O9-C10 0°	0.00
2	C1-O2-C3-C4 0°; C4-C5-O6-H16 180°; N7-C8-O9-C10 0°	1.02
3	C1-O2-C3-C4 0°; C4-C5-O6-H16 -180°; N7-C8-O9-C10 180°	10.10

CS(=O)(=O)c1cc(C=O)cc([N+](=O)[O-])n1

conformer	shape	energy above the lowest (kJ/mol)
1	C1-S2-C5-C6 -144°; C6-C7-C8-O9 179°; C10-C11-N12-O13 175°	0.00
2	C1-S2-C5-C6 -140°; C6-C7-C8-O9 2°; C10-C11-N12-O13 175°	1.24
3	C1-S2-C5-C6 180°; C6-C7-C8-O9 180°; C10-C11-N12-O13 180°	1.77

CS(=O)(=O)c1cc(CO)nc([N+](=O)[O-])c1

conformer	shape	energy above the lowest (kJ/mol)
1	C1-S2-C5-C6 -98°; C6-C7-C8-O9 174°; C7-C8-O9-H22 10°; N10-C11-N12-O13 173°; hydrogen bond O9-H···N10 2.03 Å	0.00
2	C1-S2-C5-C6 -94°; C6-C7-C8-O9 6°; C7-C8-O9-H22 -173°; N10-C11-N12-O13 -7°	1.99